Dissociation curves (calculated, gas phase, molecules kept rigid in the shapes that they have in contact, zero with the same shapes far apart, ±0.1 kcal/mol)

**C=CCC=C and pyrrole (c1cc[nH]c1), C···C**

| distance (Å) | energy (kcal/mol) |
| --- | --- |
| 3.04 | -3.2 |
| 3.24 | -4.9 |
| 3.44 | -5.3 |
| 3.64 | -5.0 |
| 3.84 | -4.5 |
| 4.14 | -3.6 |
| 4.44 | -2.8 |
| 4.94 | -1.7 |
| 5.44 | -1.0 |
| 6.44 | -0.4 |
| 7.44 | -0.2 |
| 9.44 | 0.0 |

**CS[SiH2]C[SiH3] and ammonia (N), Si···N**

| distance (Å) | energy (kcal/mol) |
| --- | --- |
| 3.34 | -2.5 |
| 3.54 | -3.8 |
| 3.74 | -4.1 |
| 3.94 | -3.9 |
| 4.14 | -3.5 |
| 4.44 | -2.7 |
| 4.74 | -2.1 |
| 5.24 | -1.2 |
| 5.74 | -0.8 |
| 6.74 | -0.3 |
| 7.74 | -0.1 |
| 9.74 | 0.0 |

**CC(=O)CC=N and 2-pyridone (O=c1cccc[nH]1), N···H**

| distance (Å) | energy (kcal/mol) |
| --- | --- |
| 1.55 | -7.2 |
| 1.75 | -12.9 |
| 1.95 | -14.2 |
| 2.15 | -13.4 |
| 2.35 | -11.9 |
| 2.65 | -9.4 |
| 2.95 | -7.3 |
| 3.45 | -4.7 |
| 3.95 | -3.1 |
| 4.95 | -1.5 |
| 5.95 | -0.8 |
| 7.95 | -0.3 |

**CC1=C[C@@H]1CN and hydrogen chloride (Cl), N···H**

| distance (Å) | energy (kcal/mol) |
| --- | --- |
| 1.21 | -4.2 |
| 1.41 | -11.8 |
| 1.61 | -13.3 |
| 1.81 | -12.5 |
| 2.01 | -10.8 |
| 2.31 | -8.2 |
| 2.61 | -6.0 |
| 3.11 | -3.6 |
| 3.61 | -2.2 |
| 4.61 | -0.9 |
| 5.61 | -0.5 |
| 7.61 | -0.2 |

**C=C(C)C1CC1 and furan (c1ccoc1), C···C**

| distance (Å) | energy (kcal/mol) |
| --- | --- |
| 3.11 | -1.3 |
| 3.31 | -2.6 |
| 3.51 | -3.0 |
| 3.71 | -2.8 |
| 3.91 | -2.4 |
| 4.21 | -1.9 |
| 4.51 | -1.4 |
| 5.01 | -0.8 |
| 5.51 | -0.5 |
| 6.51 | -0.2 |
| 7.51 | -0.1 |
| 9.51 | 0.0 |

**hydrogen chloride (Cl) and hydrogen peroxide (OO), Cl···O**

| distance (Å) | energy (kcal/mol) |
| --- | --- |
| 2.72 | -0.7 |
| 2.92 | -4.1 |
| 3.12 | -4.9 |
| 3.32 | -4.5 |
| 3.52 | -3.8 |
| 3.82 | -2.6 |
| 4.12 | -1.7 |
| 4.62 | -0.7 |
| 5.12 | -0.3 |
| 6.12 | 0.0 |
| 7.12 | 0.0 |
| 9.12 | 0.0 |